Relaxed molecules, computed positions (Å). Atoms in the order of the SMILES, hydrogens last

# CC(C)(C)C/C=C\CN=[N+]=[N-]

Positions:
C1 -1.080 -1.982 -1.319
C2 -1.008 -0.923 -0.222
C3 -0.353 -1.526 1.018
C4 -2.421 -0.457 0.120
C5 -0.161 0.253 -0.749
C6 -0.108 1.444 0.157
C7 0.914 1.831 0.929
C8 2.246 1.156 1.012
N9 3.311 1.952 0.345
N10 3.068 2.177 -0.844
N11 2.941 2.441 -1.940
H12 -1.580 -1.589 -2.206
H13 -1.635 -2.856 -0.976
H14 -0.081 -2.310 -1.610
H15 -0.952 -2.353 1.401
H16 -0.253 -0.784 1.812
H17 0.641 -1.912 0.783
H18 -2.418 0.253 0.948
H19 -3.039 -1.306 0.414
H20 -2.894 0.023 -0.739
H21 0.843 -0.119 -0.965
H22 -0.584 0.572 -1.707
H23 -1.004 2.053 0.188
H24 0.810 2.736 1.516
H25 2.221 0.153 0.589
H26 2.575 1.077 2.044

Bonds of each atom but hydrogen, with their lengths:
C1: C2 1.526, H12 1.091, H13 1.091, H14 1.091
C2: C1 1.526, C3 1.527, C4 1.527, C5 1.542
C3: C2 1.527, H15 1.091, H16 1.091, H17 1.092
C4: C2 1.527, H18 1.091, H19 1.090, H20 1.092
C5: C2 1.542, C6 1.497, H21 1.092, H22 1.095
C6: C5 1.497, C7 1.338, H23 1.084
C7: C6 1.338, C8 1.496, H24 1.084
C8: C7 1.496, N9 1.488, H25 1.089, H26 1.086
N9: C8 1.488, N10 1.234
N10: N9 1.234, N11 1.134
N11: N10 1.134

Angles: C1–C2–C3 109°, C1–C2–C4 109°, C1–C2–C5 108°, C3–C2–C4 110°, C3–C2–C5 110°, C4–C2–C5 111°, C2–C5–C6 115°, C5–C6–C7 127°, C6–C7–C8 126°, C7–C8–N9 112°, C8–N9–N10 113°, N9–N10–N11 174°

C6=C7 Z: C5 and C8 on the same side

# C=C(C)CSSCNC(C)=O

Positions:
C1 0.295 -0.098 3.164
C2 0.667 0.856 2.307
C3 2.020 0.884 1.663
C4 -0.282 1.946 1.929
S5 -0.887 1.833 0.206
S6 -2.029 0.153 0.226
C7 -0.812 -1.123 -0.269
N8 -0.271 -0.934 -1.578
C9 -0.949 -1.393 -2.680
C10 -0.412 -0.900 -3.999
O11 -1.893 -2.154 -2.585
H12 -0.691 -0.097 3.610
H13 0.970 -0.897 3.441
H14 2.550 1.802 1.925
H15 2.624 0.036 1.974
H16 1.929 0.871 0.576
H17 -1.153 1.963 2.581
H18 0.203 2.925 1.961
H19 -0.016 -1.137 0.470
H20 -1.364 -2.059 -0.251
H21 0.348 -0.152 -1.705
H22 -0.605 0.168 -4.100
H23 0.664 -1.058 -4.063
H24 -0.910 -1.431 -4.802

Bonds of each atom but hydrogen, with their lengths:
C1: C2 1.335, H12 1.082, H13 1.082
C2: C1 1.335, C3 1.499, C4 1.494
C3: C2 1.499, H14 1.092, H15 1.087, H16 1.091
C4: C2 1.494, S5 1.830, H17 1.088, H18 1.093
S5: C4 1.830, S6 2.031
S6: S5 2.031, C7 1.831
C7: S6 1.831, N8 1.429, H19 1.086, H20 1.087
N8: C7 1.429, C9 1.373, H21 1.005
C9: N8 1.373, C10 1.507, O11 1.216
C10: C9 1.507, H22 1.090, H23 1.089, H24 1.084
O11: C9 1.216

Angles: C1–C2–C3 123°, C1–C2–C4 120°, C3–C2–C4 117°, C2–C4–S5 114°, C4–S5–S6 103°, S5–S6–C7 102°, S6–C7–N8 114°, C7–N8–C9 120°, N8–C9–C10 115°, N8–C9–O11 122°, C10–C9–O11 123°